## Electron affinities of radicals, computed (gas phase, 298.15 K, ±0.5 kcal/mol)

{"radical": "CCCS[CH]S(C)(=O)=O", "anion": "CCCS[CH-]S(C)(=O)=O", "electron_affinity_kcal_per_mol": 52.6}
{"radical": "[CH2]S(=O)(=O)CSCCC", "anion": "[CH2-]S(=O)(=O)CSCCC", "electron_affinity_kcal_per_mol": 56.0}